Reaction enthalpies from bond strengths, computed (isolated molecules, 298.15 K, bond dissociation enthalpies in kJ/mol, machine-learned potential, ±2 kJ/mol)

BCc1ccc([N+](=O)[O-])cc1 + Cl -> BCc1ccc([N+](=O)[O-])cc1Cl + [H][H]; broken C-H in BCc1ccc([N+](=O)[O-])cc1 473, Cl-H in Cl 431; formed C-Cl in BCc1ccc([N+](=O)[O-])cc1Cl 413, H-H in [H][H] 435; ΔH 904 - 848 = 56 kJ/mol